## Conformers (calculated, isolated molecules, atoms numbered as in the SMILES, hydrogens last, ±0.4 kJ/mol)

### O=Cc1cccc(O[C@H]2CCC[C@H]3CNC[C@@H]3CC2)c1

conformer	shape	ΔE (kJ/mol)
1	O1-C2-C3-C4 -180°; C6-C7-O8-C9 -10°; C7-O8-C9-C10 160°	0.0
2	O1-C2-C3-C4 179°; C6-C7-O8-C9 -177°; C7-O8-C9-C10 72°	0.5
3	O1-C2-C3-C4 -179°; C6-C7-O8-C9 171°; C7-O8-C9-C10 159°	5.1
4	O1-C2-C3-C4 -179°; C6-C7-O8-C9 173°; C7-O8-C9-C10 159°	5.2
5	O1-C2-C3-C4 179°; C6-C7-O8-C9 -173°; C7-O8-C9-C10 73°	5.2

### O=Cc1cccc(O[C@H]2CCC[C@@H]3CNC[C@H]3CC2)c1

conformer	shape	ΔE (kJ/mol)
1	O1-C2-C3-C4 -179°; C6-C7-O8-C9 179°; C7-O8-C9-C10 163°	0.0
2	O1-C2-C3-C4 -179°; C6-C7-O8-C9 177°; C7-O8-C9-C10 158°	1.1
3	O1-C2-C3-C4 179°; C6-C7-O8-C9 -177°; C7-O8-C9-C10 76°	4.3
4	O1-C2-C3-C4 0°; C6-C7-O8-C9 -6°; C7-O8-C9-C10 160°	5.0
5	O1-C2-C3-C4 0°; C6-C7-O8-C9 -6°; C7-O8-C9-C10 159°	5.1

### O=Cc1cccc(O[C@H]2CCC[C@@H]3CNC[C@@H]3CC2)c1

conformer	shape	ΔE (kJ/mol)
1	O1-C2-C3-C4 0°; C6-C7-O8-C9 -177°; C7-O8-C9-C10 73°	0.0
2	O1-C2-C3-C4 180°; C6-C7-O8-C9 2°; C7-O8-C9-C10 74°	1.1
3	O1-C2-C3-C4 -179°; C6-C7-O8-C9 178°; C7-O8-C9-C10 156°	5.9
4	O1-C2-C3-C4 179°; C6-C7-O8-C9 -177°; C7-O8-C9-C10 77°	6.6
5	O1-C2-C3-C4 -1°; C6-C7-O8-C9 -2°; C7-O8-C9-C10 156°	10.1

### O=Cc1cccc2c(OC(F)(F)F)nccc12

conformer	shape	ΔE (kJ/mol)
1	O1-C2-C3-C4 -180°; C7-C8-O9-C10 180°; C8-O9-C10-F11 -62°	0.0
2	O1-C2-C3-C4 0°; C7-C8-O9-C10 179°; C8-O9-C10-F11 -180°	7.0